Isomers, calculated (gas phase, 298.15 K)

**C8H10O (±0.4 kcal/mol)**

isomer: enthalpy above the lowest of these (kcal/mol)
C#CCC1=C[C@@H](CO)C1: 28.4
C=C(C)CC=C=CC=O: 3.6
C=C(C)[C@@H]1C=C(C=O)C1: 0.5
C=CC=C=CCC(C)=O: 0.0

**C16H15N3O4S (±1 kcal/mol)**

C=Cc1cc2ncc(C)nc2c(C(=O)[C@@H]2OCCCS2)c1[N+](=O)[O-]: 78.9
C[C@@H](c1ccc2cc(S(C)(=O)=O)c(C(=O)O)cc2c1)n1ccnn1: 0.0